Proton affinities, calculated (gas phase, 298.15 K, machine-learned potential, ±0.5 kcal/mol):

**NC(OCCOC1CCCCC1)c1nnn[nH]1**

| ion formed | atom | proton affinity (kcal/mol) |
| --- | --- | --- |
| NC(OCCOC1CCCCC1)c1[nH]nn[nH+]1 | N | 228.1 |
| NC(OCCOC1CCCCC1)c1n[nH+]n[nH]1 | N | 219.9 |
| [NH3+]C(OCCOC1CCCCC1)c1nnn[nH]1 | N | 218.8 |
| NC([OH+]CCOC1CCCCC1)c1nnn[nH]1 | O | 204.5 |
| NC(OCCOC1CCCCC1)c1nn[nH+][nH]1 | N | 200.3 |

**NC(ON=Cc1snc(Sc2cnns2)c1C(=O)O)C(F)(F)F**

| ion formed | atom | proton affinity (kcal/mol) |
| --- | --- | --- |
| NC(ON=Cc1snc(Sc2c[nH+]ns2)c1C(=O)O)C(F)(F)F | N | 223.2 |
| NC(ON=Cc1snc(Sc2cn[nH+]s2)c1C(=O)O)C(F)(F)F | N | 222.6 |
| NC(ON=Cc1s[nH+]c(Sc2cnns2)c1C(=O)O)C(F)(F)F | N | 212.5 |
| NC(O[NH+]=Cc1snc(Sc2cnns2)c1C(=O)O)C(F)(F)F | N | 206.2 |
| [NH3+]C(ON=Cc1snc(Sc2cnns2)c1C(=O)O)C(F)(F)F | N | 205.6 |
| NC(ON=Cc1snc(Sc2cnns2)c1C(O)=[OH+])C(F)(F)F | O | 201.1 |

**NC(Oc1ccccc1)c1cc(C(F)(F)F)ccn1**

| ion formed | atom | proton affinity (kcal/mol) |
| --- | --- | --- |
| NC(Oc1ccccc1)c1cc(C(F)(F)F)cc[nH+]1 | N | 224.1 |
| [NH3+]C(Oc1ccccc1)c1cc(C(F)(F)F)ccn1 | N | 220.4 |

**NC(S)Cc1cncs1**

| ion formed | atom | proton affinity (kcal/mol) |
| --- | --- | --- |
| NC(S)Cc1c[nH+]cs1 | N | 222.1 |
| [NH3+]C(S)Cc1cncs1 | N | 214.0 |

**NC1(B(O)O)CCC1**

| ion formed | atom | proton affinity (kcal/mol) |
| --- | --- | --- |
| [NH3+]C1(B(O)O)CCC1 | N | 226.1 |

**NC1(C(F)F)CCCO1**

| ion formed | atom | proton affinity (kcal/mol) |
| --- | --- | --- |
| [NH3+]C1(C(F)F)CCCO1 | N | 214.9 |

**NC1(C(O)Cl)CCOC1**

| ion formed | atom | proton affinity (kcal/mol) |
| --- | --- | --- |
| [NH3+]C1(C(O)Cl)CCOC1 | N | 218.6 |
| NC1(C(O)Cl)CC[OH+]C1 | O | 200.2 |

**NC1(C=NO)CC1**

| ion formed | atom | proton affinity (kcal/mol) |
| --- | --- | --- |
| [NH3+]C1(C=NO)CC1 | N | 216.9 |
| NC1(C=[NH+]O)CC1 | N | 216.7 |
| NC1(C=N[OH2+])CC1 | O | 182.2 |